# Bond dissociation enthalpy by substituent, computed (isolated molecules, 298.15 K, ±0.5 kcal/mol)

substituent: molecule | product | bond dissociation enthalpy (kcal/mol)
- cyclopropyl: OCc1ccc(C2CC2)o1 | OCc1c[c]c(C2CC2)o1 + [H] | 119.7
- methylthio: CSc1ccc(CO)o1 | CSc1[c]cc(CO)o1 + [H] | 120.1
- formyl: O=Cc1ccc(CO)o1 | O=Cc1[c]cc(CO)o1 + [H] | 120.1
- mercapto: OCc1ccc(S)o1 | OCc1c[c]c(S)o1 + [H] | 120.3
- cyano: N#Cc1ccc(CO)o1 | N#Cc1[c]cc(CO)o1 + [H] | 121.0
- trifluoromethyl: OCc1ccc(C(F)(F)F)o1 | OCc1c[c]c(C(F)(F)F)o1 + [H] | 121.1
- hydroxy: OCc1ccc(O)o1 | OCc1c[c]c(O)o1 + [H] | 121.3
- nitro: O=[N+]([O-])c1ccc(CO)o1 | O=[N+]([O-])c1[c]cc(CO)o1 + [H] | 122.0

- acetamido: CC(=O)NCCCCS(C)(=O)=O | CC(=O)N[CH]CCCS(C)(=O)=O + [H] | 91.4
- cyano: CS(=O)(=O)CCCCC#N | CS(=O)(=O)CCC[CH]C#N + [H] | 93.3
- methylthio: CSCCCCS(C)(=O)=O | CS[CH]CCCS(C)(=O)=O + [H] | 94.0
- methoxycarbonyl: COC(=O)CCCCS(C)(=O)=O | COC(=O)[CH]CCCS(C)(=O)=O + [H] | 94.3
- nitro: CS(=O)(=O)CCCC[N+](=O)[O-] | CS(=O)(=O)CCC[CH][N+](=O)[O-] + [H] | 97.2
- benzyl: CS(=O)(=O)CCCCCc1ccccc1 | CS(=O)(=O)CCC[CH]Cc1ccccc1 + [H] | 98.1
- fluoro: CS(=O)(=O)CCCCF | CS(=O)(=O)CCC[CH]F + [H] | 99.7
- trifluoromethyl: CS(=O)(=O)CCCCC(F)(F)F | CS(=O)(=O)CCC[CH]C(F)(F)F + [H] | 101.3

- vinyl: C=CCCCCP(=O)(OC)OC | [CH2]C=C + [CH2]CCP(=O)(OC)OC | 74.9
- cyano: COP(=O)(CCCCC#N)OC | [CH2]CCP(=O)(OC)OC + [CH2]C#N | 85.1
- methoxy: COCCCCP(=O)(OC)OC | [CH2]OC + [CH2]CCP(=O)(OC)OC | 87.5
- aminomethyl: COP(=O)(CCCCCN)OC | [CH2]CCP(=O)(OC)OC + [CH2]CN | 89.6
- H: CCCCP(=O)(OC)OC | [CH3] + [CH2]CCP(=O)(OC)OC | 89.9
- fluoro: COP(=O)(CCCCF)OC | [CH2]CCP(=O)(OC)OC + [CH2]F | 92.7
- nitro: COP(=O)(CCCC[N+](=O)[O-])OC | [CH2]CCP(=O)(OC)OC + [CH2][N+](=O)[O-] | 93.0
- trifluoromethyl: COP(=O)(CCCCC(F)(F)F)OC | [CH2]CCP(=O)(OC)OC + [CH2]C(F)(F)F | 93.1